Bonds broken and formed (calculated, gas phase, 298.15 K, bond dissociation enthalpies in kcal/mol, ±0.6 kcal/mol)

c1ccc(Oc2cccc3c2CC3)cc1 + chlorine, ClCl → Clc1ccc(Oc2ccccc2)c2c1CC2 + hydrogen chloride, Cl; broken C-H in c1ccc(Oc2cccc3c2CC3)cc1 113.5, Cl-Cl in chlorine, ClCl 57.8; formed C-Cl in Clc1ccc(Oc2ccccc2)c2c1CC2 97.9, H-Cl in hydrogen chloride, Cl 103.0; ΔH 171.3 - 200.9 = -29.6 kcal/mol

c1ccc(SCC2CN2)cc1 + chloromethane, CCl → methane, C + ClC(Sc1ccccc1)C1CN1; broken H-C in c1ccc(SCC2CN2)cc1 92.0, C-Cl in chloromethane, CCl 83.6; formed H-C in methane, C 104.7, C-Cl in ClC(Sc1ccccc1)C1CN1 75.0; ΔH 175.6 - 179.7 = -4.1 kcal/mol